Relaxed molecules: computed positions (Å); atoms in no particular order

atom x y z
H1 -2.213 -2.632 -1.519
C2 1.733 1.178 2.109
C3 1.687 -1.540 -0.543
H4 -4.736 1.186 0.020
H5 1.571 -0.962 2.104
C6 -2.151 -1.657 -1.044
C7 1.878 2.324 1.337
H8 2.114 -2.304 0.111
C9 -3.274 -0.944 -0.831
C10 -0.817 -1.214 -0.676
H11 0.177 -2.914 -1.379
H12 -2.550 1.724 -0.813
H13 1.914 3.296 1.809
H14 1.657 1.256 3.185
Si15 -3.332 0.738 -0.038
C16 0.283 -1.944 -0.901
C17 1.978 2.214 -0.046
H18 -4.209 -1.390 -1.154
C19 1.689 -0.072 1.501
H20 -0.719 -0.245 -0.198
H21 2.002 0.881 -1.727
H22 2.294 -1.552 -1.453
C23 1.931 0.963 -0.650
H24 -2.786 0.706 1.335
H25 2.091 3.101 -0.654
C26 1.788 -0.193 0.116

Bonds of each atom but hydrogen, with their lengths:
C2: C7 1.389, H14 1.081, C19 1.391
C3: H8 1.093, C16 1.504, H22 1.094, C26 1.503
C6: H1 1.086, C9 1.347, C10 1.453
C7: C2 1.389, H13 1.081, C17 1.391
C9: C6 1.347, Si15 1.860, H18 1.085
C10: C6 1.453, C16 1.339, H20 1.085
Si15: H4 1.475, C9 1.860, H12 1.478, H24 1.478
C16: C3 1.504, C10 1.339, H11 1.087
C17: C7 1.391, C23 1.390, H25 1.081
C19: C2 1.391, H5 1.081, C26 1.394
C23: C17 1.390, H21 1.082, C26 1.394
C26: C3 1.503, C19 1.394, C23 1.394

Double bonds: C6=C9, C10=C16
Aromatic bonds: C2:C7, C2:C19, C7:C17, C17:C23, C19:C26, C23:C26

SMILES: [SiH3]/C=C\C=C\Cc1ccccc1

Atoms in the order of the SMILES: Si15, C9, C6, C10, C16, C3, C26, C23, C17, C7, C2, C19

atom x y z
H1 -3.737 -2.073 1.792
H2 1.328 -0.565 -1.640
C3 2.339 1.318 -1.743
C4 -0.143 0.985 -1.717
H5 -0.827 0.768 2.045
C6 -2.794 -1.763 1.361
H7 -1.964 -1.134 3.281
C8 -0.737 -0.256 1.700
C9 -1.741 -1.209 2.222
C10 1.197 0.445 -1.238
H11 1.097 1.345 0.717
H12 2.342 1.369 -2.832
H13 -0.969 0.359 -1.382
H14 -0.306 1.992 -1.323
H15 3.306 0.935 -1.418
H16 2.234 2.336 -1.362
H17 2.247 0.021 0.583
H18 -0.175 1.042 -2.804
C19 0.236 -0.600 0.856
O20 -1.667 -2.551 1.747
H21 0.298 -1.637 0.544
H22 -2.807 -1.473 0.318
C23 1.245 0.348 0.292

Bonds of each atom but hydrogen, with their lengths:
C3: C10 1.524, H12 1.090, H15 1.090, H16 1.092
C4: C10 1.522, H13 1.089, H14 1.094, H18 1.089
C6: H1 1.082, C9 1.469, O20 1.428, H22 1.083
C8: H5 1.084, C9 1.479, C19 1.333
C9: C6 1.469, H7 1.085, C8 1.479, O20 1.426
C10: H2 1.095, C3 1.524, C4 1.522, C23 1.534
C19: C8 1.333, H21 1.085, C23 1.495
O20: C6 1.428, C9 1.426
C23: C10 1.534, H11 1.094, H17 1.093, C19 1.495

Double bond: C8=C19

SMILES: CC(C)C/C=C/[C@H]1CO1

Atoms in the order of the SMILES: C3, C10, C4, C23, C19, C8, C9, C6, O20

atom x y z
H1 2.979 2.587 -0.624
H2 -1.654 0.085 -2.604
C3 1.449 0.741 1.620
H4 -0.071 -0.492 -2.052
H5 -0.018 2.332 2.019
C6 0.422 -1.251 0.518
H7 1.217 2.483 -0.427
C8 -2.030 -2.061 -1.120
H9 0.538 -2.233 0.074
H10 -1.153 -2.662 -1.395
C11 2.161 1.948 -0.303
H12 1.790 0.642 2.655
O13 2.407 1.635 1.054
C14 -1.000 0.003 -1.737
H15 -2.571 -2.579 -0.330
H16 2.483 -1.052 0.878
H17 -0.753 1.007 -1.395
H18 -1.979 1.162 1.182
H19 -1.563 -1.343 1.259
H20 2.138 1.051 -0.927
C21 1.499 -0.606 0.965
C22 -0.977 -0.699 0.593
C23 -1.005 0.689 1.161
C24 0.071 1.330 1.617
N25 -1.701 -0.716 -0.687
H26 -2.678 -2.002 -1.994

Bonds of each atom but hydrogen, with their lengths:
C3: H12 1.094, O13 1.427, C21 1.499, C24 1.499
C6: H9 1.084, C21 1.333, C22 1.506
C8: H10 1.098, H15 1.089, N25 1.451, H26 1.090
C11: H1 1.087, H7 1.092, O13 1.414, H20 1.093
O13: C3 1.427, C11 1.414
C14: H2 1.089, H4 1.099, H17 1.089, N25 1.453
C21: C3 1.499, C6 1.333, H16 1.084
C22: C6 1.506, H19 1.096, C23 1.500, N25 1.471
C23: H18 1.083, C22 1.500, C24 1.333
C24: C3 1.499, H5 1.083, C23 1.333
N25: C8 1.451, C14 1.453, C22 1.471

Double bonds: C6=C21, C23=C24

SMILES: CO[C@@H]1C=C[C@H](N(C)C)C=C1

Atoms in the order of the SMILES: C11, O13, C3, C21, C6, C22, N25, C8, C14, C23, C24

atom x y z
H1 -2.267 -0.593 -3.369
H2 0.889 1.888 -0.192
O3 2.509 0.385 2.211
H4 2.651 3.488 1.198
H5 -0.950 0.317 -2.600
N6 0.113 -0.808 -0.269
H7 -3.728 -1.357 -0.052
C8 -1.137 -1.005 -0.132
H9 3.744 1.815 3.058
H10 -0.753 -1.391 -2.896
C11 3.006 1.651 2.294
C12 -3.362 -1.140 -1.047
H13 1.679 -1.680 0.768
C14 2.440 2.446 1.358
C15 1.604 0.386 1.193
H16 -4.085 -1.100 -1.849
C17 -2.057 -0.933 -1.270
C18 1.519 1.617 0.635
C19 -1.483 -0.632 -2.617
C20 0.921 -0.910 0.930
H21 0.330 -1.205 1.807
H22 -1.583 -1.238 0.842

Bonds of each atom but hydrogen, with their lengths:
O3: C11 1.363, C15 1.362
N6: C8 1.273, C20 1.449
C8: N6 1.273, C17 1.465, H22 1.096
C11: O3 1.363, H9 1.075, C14 1.352
C12: H7 1.082, H16 1.081, C17 1.340
C14: H4 1.075, C11 1.352, C18 1.435
C15: O3 1.362, C18 1.354, C20 1.488
C17: C8 1.465, C12 1.340, C19 1.495
C18: H2 1.074, C14 1.435, C15 1.354
C19: H1 1.087, H5 1.089, H10 1.089, C17 1.495
C20: N6 1.449, H13 1.093, C15 1.488, H21 1.098

Double bonds: N6=C8, C12=C17
Aromatic bonds: O3:C11, O3:C15, C11:C14, C14:C18, C15:C18

SMILES: C=C(C)/C=N/Cc1ccco1

Atoms in the order of the SMILES: C12, C17, C19, C8, N6, C20, C15, C18, C14, C11, O3